## Conformers of CN(C)N1CCO[C@@H](S(C)(=O)=O)C1 (calculated, isolated molecules, atoms numbered as in the SMILES, hydrogens last, ±0.1 kcal/mol)

conformer: shape, relative energy (kcal/mol)
1: C1-N2-N4-C5 -44°; O7-C8-S9-C10 -52°; N2 on N4 equatorial; S9 on C8 equatorial, 0.00
2: C1-N2-N4-C5 152°; O7-C8-S9-C10 47°; N2 on N4 equatorial; S9 on C8 equatorial, 0.20
3: C1-N2-N4-C5 -44°; O7-C8-S9-C10 48°; N2 on N4 equatorial; S9 on C8 equatorial, 0.67
4: C1-N2-N4-C5 82°; O7-C8-S9-C10 -53°; N2 on N4 equatorial; S9 on C8 equatorial, 3.45
5: C1-N2-N4-C5 -176°; O7-C8-S9-C10 48°; N2 on N4 equatorial; S9 on C8 equatorial, 3.82